Proton affinities (computed, isolated molecules, 298.15 K, machine-learned potential, ±0.5 kcal/mol)

CSCSCCc1ccccc1:

ion formed: atom; proton affinity (kcal/mol)
- CSC[SH+]CCc1ccccc1: S; 205.9
- C[SH+]CSCCc1ccccc1: S; 204.7

CSCSCF:

- C[SH+]CSCF: S; 198.8
- CSC[SH+]CF: S; 190.5

CSCSCN(C)C:

- CSCSC[NH+](C)C: N; 232.7

CSCSCOC(C)=O:

- C[SH+]CSCOC(C)=O: S; 205.4
- CSCSCOC(C)=[OH+]: O; 200.6
- CSC[SH+]COC(C)=O: S; 198.2
- CSCSC[OH+]C(C)=O: O; 192.2

CSCSCSC:

- CSCSC[SH+]C: S; 202.0
- CSC[SH+]CSC: S; 200.4

CSCSCc1ccc(F)cc1:

- C[SH+]CSCc1ccc(F)cc1: S; 203.8
- CSC[SH+]Cc1ccc(F)cc1: S; 202.1

CSC[SiH3]:

- C[SH+]C[SiH3]: S; 200.6

CSCc1ccc(C#N)cc1:

- C[SH+]Cc1ccc(C#N)cc1: S; 196.4
- CSCc1ccc(C#[NH+])cc1: N; 196.1